Bonds broken and formed, calculated (gas phase, 298.15 K, bond dissociation enthalpies in kcal/mol, from a machine-learned potential, ±0.6 kcal/mol):

CP(C)c1cccc(C=C[Si](C)(C)C)c1 + ammonia (N) → C[Si](C)(C)C=CN + dimethylphosphinobenzene (CP(C)c1ccccc1); broken C-C in CP(C)c1cccc(C=C[Si](C)(C)C)c1 113.3, N-H in ammonia (N) 107.2; formed C-N in C[Si](C)(C)C=CN 101.1, C-H in dimethylphosphinobenzene (CP(C)c1ccccc1) 112.2; ΔH 220.5 - 213.3 = 7.2 kcal/mol

COCOC(=S)CC1CCC1 + water (O) → methanol (CO) + OCOC(=S)CC1CCC1; broken C-O in COCOC(=S)CC1CCC1 83.1, O-H in water (O) 118.6; formed C-O in methanol (CO) 91.8, O-H in OCOC(=S)CC1CCC1 107.9; ΔH 201.7 - 199.7 = 2.0 kcal/mol